Calculated positions (Å) and forces (eV/Å, ±0.009), one bond to hydrogen stretched or pressed. Atoms in the order of the SMILES, hydrogens last

molecule	bond	relaxed length (Å)	length (Å)	force on H, away from its neighbour (eV/Å)	energy above the relaxed shape (eV)
O=c1cc(Cl)cc[nH]1	C3–H9	1.077	1.401	-4.936	1.069

## O=c1cc(Cl)cc[nH]1

atom x y z Fx Fy Fz
O1 -1.783 1.537 1.279 0.030 -0.019 0.034
C2 -0.983 0.841 0.679 -0.288 0.203 -0.018
C3 -0.947 0.630 -0.755 -2.994 2.007 -2.442
C4 0.000 -0.164 -1.313 -0.215 0.120 -0.301
Cl5 0.029 -0.398 -3.023 0.030 -0.022 0.011
C6 0.994 -0.830 -0.539 -0.016 0.034 0.122
C7 0.961 -0.641 0.802 0.013 -0.019 -0.019
N8 0.015 0.154 1.373 0.034 -0.021 -0.090
H9 -1.919 1.281 -1.525 3.420 -2.284 2.729
H10 1.737 -1.455 -1.003 -0.002 -0.006 -0.013
H11 1.667 -1.100 1.475 0.007 -0.002 0.000
H12 0.003 0.293 2.370 -0.019 0.008 -0.011